# Bond dissociation enthalpies, calculated (gas phase, 298.15 K, ±2 kJ/mol)

## C=CCNC=CC1CC1

bond	radicals formed	bond dissociation enthalpy (kJ/mol)
C-C	vinyl radical ([CH]=C) + [CH2]NC=CC1CC1	382.4
C-N	allyl radical ([CH2]C=C) + [NH]C=CC1CC1	227.8
C-N	C=CC[NH] + [CH]=CC1CC1	414.4
C-C	[CH]=CNCC=C + [CH]1CC1	462.9
C-H	[CH]=CCNC=CC1CC1 + hydrogen atom ([H])	465.9
C-H	C=[C]CNC=CC1CC1 + hydrogen atom ([H])	450.0
C-H	C=C[CH]NC=CC1CC1 + hydrogen atom ([H])	324.1
N-H	C=CC[N]C=CC1CC1 + hydrogen atom ([H])	350.1
C-H	C=CCN[C]=CC1CC1 + hydrogen atom ([H])	450.7
C-H	C=CCNC=[C]C1CC1 + hydrogen atom ([H])	452.8
C-H	C=CCNC=C[C]1CC1 + hydrogen atom ([H])	383.8
C-H	C=CCNC=CC1[CH]C1 + hydrogen atom ([H])	454.7

## C=CCNC=CC1CO1

bond	radicals formed	bond dissociation enthalpy (kJ/mol)
C-C	vinyl radical ([CH]=C) + [CH2]NC=CC1CO1	379.6
C-N	allyl radical ([CH2]C=C) + [NH]C=CC1CO1	234.7
C-N	C=CC[NH] + [CH]=CC1CO1	424.7
C-C	[CH]=CNCC=C + [CH]1CO1	457.0
C-H	[CH]=CCNC=CC1CO1 + hydrogen atom ([H])	466.7
C-H	C=[C]CNC=CC1CO1 + hydrogen atom ([H])	451.1
C-H	C=C[CH]NC=CC1CO1 + hydrogen atom ([H])	326.6
N-H	C=CC[N]C=CC1CO1 + hydrogen atom ([H])	354.7
C-H	C=CCN[C]=CC1CO1 + hydrogen atom ([H])	449.0
C-H	C=CCNC=[C]C1CO1 + hydrogen atom ([H])	466.7
C-H	C=CCNC=C[C]1CO1 + hydrogen atom ([H])	385.5
C-H	C=CCNC=CC1[CH]O1 + hydrogen atom ([H])	437.6

## C=CCNC=CC=O

bond	radicals formed	bond dissociation enthalpy (kJ/mol)
C-C	vinyl radical ([CH]=C) + [CH2]NC=CC=O	378.4
C-N	allyl radical ([CH2]C=C) + [NH]C=CC=O	271.5
C-N	C=CC[NH] + [CH]=CC=O	461.3
C-C	[CH]=CNCC=C + formyl radical ([CH]=O)	448.8
C-H	[CH]=CCNC=CC=O + hydrogen atom ([H])	468.5
C-H	C=[C]CNC=CC=O + hydrogen atom ([H])	455.8
C-H	C=C[CH]NC=CC=O + hydrogen atom ([H])	344.5
N-H	C=CC[N]C=CC=O + hydrogen atom ([H])	390.8
C-H	C=CCN[C]=CC=O + hydrogen atom ([H])	455.2
C-H	C=CCNC=[C]C=O + hydrogen atom ([H])	486.8
C-H	C=CCNC=C[C]=O + hydrogen atom ([H])	387.5

## C=CCNC=CCC#N

bond	radicals formed	bond dissociation enthalpy (kJ/mol)
C-C	vinyl radical ([CH]=C) + [CH2]NC=CCC#N	387.4
C-N	allyl radical ([CH2]C=C) + N#CCC=C[NH]	236.3
C-N	C=CC[NH] + [CH]=CCC#N	425.0
C-C	[CH]=CNCC=C + [CH2]C#N	398.8
C-C	[CH2]C=CNCC=C + [C]#N	433.4
C-H	[CH]=CCNC=CCC#N + hydrogen atom ([H])	466.3
C-H	C=[C]CNC=CCC#N + hydrogen atom ([H])	452.7
C-H	C=C[CH]NC=CCC#N + hydrogen atom ([H])	326.2
N-H	C=CC[N]C=CCC#N + hydrogen atom ([H])	362.4
C-H	C=CCN[C]=CCC#N + hydrogen atom ([H])	448.5
C-H	C=CCNC=[C]CC#N + hydrogen atom ([H])	468.6
C-H	C=CCNC=C[CH]C#N + hydrogen atom ([H])	314.9

## C=CCNC=CCCO

bond	radicals formed	bond dissociation enthalpy (kJ/mol)
C-C	vinyl radical ([CH]=C) + [CH2]NC=CCCO	382.7
C-N	allyl radical ([CH2]C=C) + [NH]C=CCCO	227.8
C-N	C=CC[NH] + [CH]=CCCO	420.7
C-C	[CH]=CNCC=C + [CH2]CO	432.4
C-C	[CH2]C=CNCC=C + [CH2]O	296.1
C-O	[CH2]CC=CNCC=C + hydroxyl radical ([OH])	403.2
C-H	[CH]=CCNC=CCCO + hydrogen atom ([H])	465.7
C-H	C=[C]CNC=CCCO + hydrogen atom ([H])	451.0
C-H	C=C[CH]NC=CCCO + hydrogen atom ([H])	326.7
N-H	C=CC[N]C=CCCO + hydrogen atom ([H])	348.8
C-H	C=CCN[C]=CCCO + hydrogen atom ([H])	448.0
C-H	C=CCNC=[C]CCO + hydrogen atom ([H])	460.1
C-H	C=CCNC=C[CH]CO + hydrogen atom ([H])	356.3
C-H	C=CCNC=CC[CH]O + hydrogen atom ([H])	397.6
O-H	C=CCNC=CCC[O] + hydrogen atom ([H])	446.7

## C=CCNC=CCO

bond	radicals formed	bond dissociation enthalpy (kJ/mol)
C-C	vinyl radical ([CH]=C) + [CH2]NC=CCO	383.9
C-N	allyl radical ([CH2]C=C) + [NH]C=CCO	238.9
C-N	C=CC[NH] + [CH]=CCO	421.8
C-C	[CH]=CNCC=C + [CH2]O	415.2
C-O	[CH2]C=CNCC=C + hydroxyl radical ([OH])	323.7
C-H	[CH]=CCNC=CCO + hydrogen atom ([H])	468.1
C-H	C=[C]CNC=CCO + hydrogen atom ([H])	454.5
C-H	C=C[CH]NC=CCO + hydrogen atom ([H])	329.6
N-H	C=CC[N]C=CCO + hydrogen atom ([H])	363.1
C-H	C=CCN[C]=CCO + hydrogen atom ([H])	451.0
C-H	C=CCNC=[C]CO + hydrogen atom ([H])	463.9
C-H	C=CCNC=C[CH]O + hydrogen atom ([H])	335.8
O-H	C=CCNC=CC[O] + hydrogen atom ([H])	436.1

## C=CCNC=CCOC

bond	radicals formed	bond dissociation enthalpy (kJ/mol)
C-C	vinyl radical ([CH]=C) + [CH2]NC=CCOC	380.4
C-N	allyl radical ([CH2]C=C) + COCC=C[NH]	238.3
C-N	C=CC[NH] + [CH]=CCOC	422.6
C-C	[CH]=CNCC=C + [CH2]OC	413.6
C-O	[CH2]C=CNCC=C + methoxy radical (C[O])	287.1
C-O	C=CCNC=CC[O] + methyl radical ([CH3])	345.5
C-H	[CH]=CCNC=CCOC + hydrogen atom ([H])	465.4
C-H	C=[C]CNC=CCOC + hydrogen atom ([H])	450.8
C-H	C=C[CH]NC=CCOC + hydrogen atom ([H])	316.3
N-H	C=CC[N]C=CCOC + hydrogen atom ([H])	360.6
C-H	C=CCN[C]=CCOC + hydrogen atom ([H])	452.2
C-H	C=CCNC=[C]COC + hydrogen atom ([H])	464.7
C-H	C=CCNC=C[CH]OC + hydrogen atom ([H])	344.2
C-H	[CH2]OCC=CNCC=C + hydrogen atom ([H])	402.7

## C=CCNC=COC

bond	radicals formed	bond dissociation enthalpy (kJ/mol)
C-C	vinyl radical ([CH]=C) + [CH2]NC=COC	381.7
C-N	allyl radical ([CH2]C=C) + COC=C[NH]	214.3
C-N	C=CC[NH] + [CH]=COC	406.7
C-O	[CH]=CNCC=C + methoxy radical (C[O])	409.7
C-O	C=CCNC=C[O] + methyl radical ([CH3])	190.4
C-H	[CH]=CCNC=COC + hydrogen atom ([H])	465.3
C-H	C=[C]CNC=COC + hydrogen atom ([H])	449.8
C-H	C=C[CH]NC=COC + hydrogen atom ([H])	332.2
N-H	C=CC[N]C=COC + hydrogen atom ([H])	338.8
C-H	C=CCN[C]=COC + hydrogen atom ([H])	443.2
C-H	C=CCNC=[C]OC + hydrogen atom ([H])	461.0
C-H	[CH2]OC=CNCC=C + hydrogen atom ([H])	404.8